# Calculated bond strengths (isolated molecules, 298.15 K, machine-learned potential, ±0.5 kcal/mol)

## N#CCC(N)CCl

bond,radicals formed,bond dissociation enthalpy (kcal/mol)
C-C,[C]#N + [CH2]C(N)CCl,121.1
C-C,[CH2]C#N + N[CH]CCl,74.2
C-N,N#CC[CH]CCl + [NH2],87.6
C-C,N#CC[CH]N + [CH2]Cl,82.4
C-Cl,[CH2]C(N)CC#N + [Cl],85.4
C-H,N#C[CH]C(N)CCl + [H],94.2
C-H,N#CC[C](N)CCl + [H],89.5
N-H,N#CCC([NH])CCl + [H],102.4
C-H,N#CCC(N)[CH]Cl + [H],98.5

## NC(=O)CC(N)CC=O

bond,radicals formed,bond dissociation enthalpy (kcal/mol)
C-N,[NH2] + NC(C[C]=O)CC=O,101.4
C-C,N[C]=O + [CH2]C(N)CC=O,90.0
C-C,[CH2]C(N)=O + N[CH]CC=O,81.7
C-N,NC(=O)C[CH]CC=O + [NH2],87.5
C-C,N[CH]CC(N)=O + [CH2]C=O,77.5
C-C,[CH2]C(N)CC(N)=O + [CH]=O,85.6
N-H,[NH]C(=O)CC(N)CC=O + [H],115.0
C-H,NC(=O)[CH]C(N)CC=O + [H],97.4
C-H,N[C](CC=O)CC(N)=O + [H],91.2
N-H,[NH]C(CC=O)CC(N)=O + [H],101.2
C-H,NC(=O)CC(N)[CH]C=O + [H],92.8
C-H,NC(=O)CC(N)C[C]=O + [H],90.1